Calculated enthalpies of isomers (gas phase, 298.15 K):

C13H14O (±0.2 kcal/mol):

isomer,enthalpy above the lowest of these (kcal/mol)
CC#C/C=C(/O)CCc1ccccc1,3.2
CC#C/C=C(\O)CCc1ccccc1,0.0

C9H13ClF2N2O2 (±0.3 kcal/mol):

isomer,enthalpy above the lowest of these (kcal/mol)
C[C@@H]1C[C@@H]2C[C@@](N)([N+](=O)[O-])[C@@]2(Cl)[C@H]1C(F)F,17.1
C[C@@H]1C[C@@H]2C[C@](N)([N+](=O)[O-])[C@@]2(Cl)[C@@H]1C(F)F,16.1
C[C@@H]1C[C@@H]2C[C@](N)([N+](=O)[O-])[C@@]2(Cl)[C@H]1C(F)F,14.9
C[C@@H]1C[C@@H]2C[C@@](N)([N+](=O)[O-])[C@]2(Cl)[C@@H]1C(F)F,0.0

C12H15NO (±0.2 kcal/mol):

isomer,enthalpy above the lowest of these (kcal/mol)
C=C(C)C/C(=N/O)c1ccc(C)cc1,1.9
C=C(C)C/C(=N\O)c1ccc(C)cc1,0.0

C7H14N2O (±0.5 kcal/mol):

isomer,enthalpy above the lowest of these (kcal/mol)
CC(=O)C/C=N/CN(C)C,25.2
CC(=O)NCNCC1CC1,15.2
CNC(=O)[C@@H](N)C1CCC1,7.9
C=CC[C@@H](N)CNC(C)=O,1.5
CN(C)[C@@H]1CCNC(=O)C1,0.0

C10H14 (±0.2 kcal/mol):

isomer,enthalpy above the lowest of these (kcal/mol)
C#CC(=C)/C=C\C(C)(C)C,8.4
C#CC(=C)/C=C/C(C)(C)C,0.0

C14H11FN6OS (±0.3 kcal/mol):

isomer,enthalpy above the lowest of these (kcal/mol)
NNCC(=O)c1cnc2cccc(/N=C\c3cnns3)c2c1F,3.3
NNCC(=O)c1cnc2cccc(/N=C/c3cnns3)c2c1F,0.0